# Calculated conformers of Nc1ccc(-c2cccc(CC(=O)O)c2)cc1 (isolated molecules, atoms numbered as in the SMILES, hydrogens last, from a machine-learned potential, ±0.1 kcal/mol)

| conformer | shape | ΔE (kcal/mol) |
| --- | --- | --- |
| 1 | H18-N1-C2-C3 -28°; C4-C5-C6-C7 36°; C9-C10-C11-C12 110°; C10-C11-C12-O13 88°; C11-C12-O14-H27 176° | 0.00 |
| 2 | H18-N1-C2-C3 156°; C4-C5-C6-C7 -144°; C9-C10-C11-C12 101°; C10-C11-C12-O13 93°; C11-C12-O14-H27 176° | 0.00 |
| 3 | H18-N1-C2-C3 -157°; C4-C5-C6-C7 37°; C9-C10-C11-C12 92°; C10-C11-C12-O13 97°; C11-C12-O14-H27 177° | 0.05 |
| 4 | H18-N1-C2-C3 156°; C4-C5-C6-C7 37°; C9-C10-C11-C12 -66°; C10-C11-C12-O13 94°; C11-C12-O14-H27 177° | 0.20 |
| 5 | H18-N1-C2-C3 28°; C4-C5-C6-C7 142°; C9-C10-C11-C12 80°; C10-C11-C12-O13 -6°; C11-C12-O14-H27 179° | 0.63 |